**Reaction enthalpies from bond strengths, calculated (isolated molecules, 298.15 K, bond dissociation enthalpies in kJ/mol, ±2 kJ/mol)**

NCC1CCN(F)C1 + Br → NBr + CC1CCN(F)C1; broken N-C in NCC1CCN(F)C1 360, Br-H in Br 365; formed N-Br in NBr 218, C-H in CC1CCN(F)C1 424; ΔH 725 - 642 = 83 kJ/mol